# Conformers (computed, isolated molecules, atoms numbered as in the SMILES, hydrogens last, machine-learned potential, ±0.1 kcal/mol)

## FCCC[C@@H](Cl)c1cccs1

| conformer | shape | energy above the lowest (kcal/mol) |
| --- | --- | --- |
| 1 | F1-C2-C3-C4 63°; C2-C3-C4-C5 -178°; C3-C4-C5-Cl6 176°; C4-C5-C7-C8 125° | 0.00 |
| 2 | F1-C2-C3-C4 -62°; C2-C3-C4-C5 176°; C3-C4-C5-Cl6 62°; C4-C5-C7-C8 125° | 0.09 |
| 3 | F1-C2-C3-C4 67°; C2-C3-C4-C5 -71°; C3-C4-C5-Cl6 178°; C4-C5-C7-C8 119° | 0.10 |
| 4 | F1-C2-C3-C4 53°; C2-C3-C4-C5 51°; C3-C4-C5-Cl6 57°; C4-C5-C7-C8 122° | 0.11 |
| 5 | F1-C2-C3-C4 -62°; C2-C3-C4-C5 177°; C3-C4-C5-Cl6 63°; C4-C5-C7-C8 -63° | 0.88 |

## C[P@@](c1ccncc1N)[C@H](F)CC(=O)c1ccccc1

| conformer | shape | energy above the lowest (kcal/mol) |
| --- | --- | --- |
| 1 | C1-P2-C3-C4 12°; C7-C8-N9-H27 -21°; C1-P2-C10-F11 -42°; P2-C10-C12-C13 -69°; C10-C12-C13-O14 -8° | 0.00 |
| 2 | C1-P2-C3-C4 -7°; C7-C8-N9-H27 -147°; C1-P2-C10-F11 90°; P2-C10-C12-C13 -63°; C10-C12-C13-O14 114° | 0.03 |
| 3 | C1-P2-C3-C4 55°; C7-C8-N9-H27 31°; C1-P2-C10-F11 -38°; P2-C10-C12-C13 -60°; C10-C12-C13-O14 -64° | 0.11 |
| 4 | C1-P2-C3-C4 20°; C7-C8-N9-H27 -24°; C1-P2-C10-F11 -49°; P2-C10-C12-C13 179°; C10-C12-C13-O14 77° | 0.95 |

## C=C(C)OCC(F)(F)[C@@H]1COSC1

| conformer | shape | energy above the lowest (kcal/mol) |
| --- | --- | --- |
| 1 | C1-C2-O4-C5 1°; C2-O4-C5-C6 179°; O4-C5-C6-F7 -71°; C5-C6-C9-C10 177° | 0.00 |
| 2 | C1-C2-O4-C5 1°; C2-O4-C5-C6 179°; O4-C5-C6-F7 175°; C5-C6-C9-C10 -180° | 0.16 |
| 3 | C1-C2-O4-C5 0°; C2-O4-C5-C6 -180°; O4-C5-C6-F7 54°; C5-C6-C9-C10 58° | 0.70 |
| 4 | C1-C2-O4-C5 -3°; C2-O4-C5-C6 -175°; O4-C5-C6-F7 172°; C5-C6-C9-C10 47° | 0.97 |
| 5 | C1-C2-O4-C5 -8°; C2-O4-C5-C6 95°; O4-C5-C6-F7 -67°; C5-C6-C9-C10 53° | 2.06 |

## COC(=O)[C@@]12CCO[C@@H]1C[C@H](B(O)O)CO2

| conformer | shape | energy above the lowest (kcal/mol) |
| --- | --- | --- |
| 1 | C1-O2-C3-O4 1°; O2-C3-C5-C6 138°; C10-C11-B12-O13 131°; C11-B12-O13-H28 -1°; C11-B12-O14-H29 1°; hydrogen bond O14-H···O8 1.86 Å | 0.00 |
| 2 | C1-O2-C3-O4 1°; O2-C3-C5-C6 -57°; C10-C11-B12-O13 -6°; C11-B12-O13-H28 1°; C11-B12-O14-H29 -2° | 2.72 |
| 3 | C1-O2-C3-O4 0°; O2-C3-C5-C6 107°; C10-C11-B12-O13 42°; C11-B12-O13-H28 178°; C11-B12-O14-H29 -179° | 3.41 |
| 4 | C1-O2-C3-O4 0°; O2-C3-C5-C6 114°; C10-C11-B12-O13 71°; C11-B12-O13-H28 -177°; C11-B12-O14-H29 178° | 3.44 |
| 5 | C1-O2-C3-O4 2°; O2-C3-C5-C6 -174°; C10-C11-B12-O13 -144°; C11-B12-O13-H28 -178°; C11-B12-O14-H29 178°; C3 on C5 equatorial; C6 on C5 axial; O8 on C9 equatorial; B12 on C11 equatorial | 4.33 |

## COC(=O)[C@@]12CCO[C@H]1C[C@H](B(O)O)CO2

| conformer | shape | energy above the lowest (kcal/mol) |
| --- | --- | --- |
| 1 | C1-O2-C3-O4 -1°; O2-C3-C5-C6 79°; C10-C11-B12-O13 -102°; C11-B12-O13-H28 5°; C11-B12-O14-H29 -178°; C3 on C5 axial; C6 on C5 equatorial; O8 on C9 equatorial; B12 on C11 axial; hydrogen bond O13-H···O16 2.09 Å | 0.00 |
| 2 | C1-O2-C3-O4 0°; O2-C3-C5-C6 86°; C10-C11-B12-O13 -163°; C11-B12-O13-H28 -178°; C11-B12-O14-H29 177°; C3 on C5 axial; C6 on C5 equatorial; O8 on C9 equatorial; B12 on C11 axial | 4.42 |
| 3 | C1-O2-C3-O4 1°; O2-C3-C5-C6 -57°; C10-C11-B12-O13 -162°; C11-B12-O13-H28 -178°; C11-B12-O14-H29 177°; C3 on C5 axial; C6 on C5 equatorial; O8 on C9 equatorial; B12 on C11 axial | 4.52 |

## CP(C)C[C@@H](CN)C(F)(F)F

| conformer | shape | energy above the lowest (kcal/mol) |
| --- | --- | --- |
| 1 | C1-P2-C4-C5 -178°; P2-C4-C5-C6 71°; C4-C5-C6-N7 54°; C5-C6-N7-H23 -167°; C4-C5-C8-F9 62° | 0.00 |
| 2 | C1-P2-C4-C5 176°; P2-C4-C5-C6 72°; C4-C5-C6-N7 -160°; C5-C6-N7-H23 167°; C4-C5-C8-F9 63° | 0.20 |
| 3 | C1-P2-C4-C5 73°; P2-C4-C5-C6 64°; C4-C5-C6-N7 -82°; C5-C6-N7-H23 -60°; C4-C5-C8-F9 56° | 0.83 |
| 4 | C1-P2-C4-C5 -41°; P2-C4-C5-C6 96°; C4-C5-C6-N7 -155°; C5-C6-N7-H23 -70°; C4-C5-C8-F9 62° | 1.55 |